Isomers of C13H13ClO, calculated (isolated molecules, 298.15 K, ±1 kJ/mol)

isomer,relative enthalpy (kJ/mol)
OC[C@H]1C=C[C@@H](c2ccc(Cl)cc2)C=C1,0.0
OC[C@H]1C=C[C@H](c2ccc(Cl)cc2)C=C1,3.4